# Calculated conformers (isolated molecules, atoms numbered as in the SMILES, hydrogens last, ±0.1 kcal/mol)

## CC(C)(C)[C@H]1C[C@@H](/C=N/O)C[C@](N)(O)C1

conformer,shape,energy above the lowest (kcal/mol)
1,C1-C2-C5-C6 59°; C6-C7-C8-N9 -122°; C8-N9-O10-H30 -180°; C11-C12-N13-H33 -174°; C11-C12-O14-H35 57°; C2 on C5 equatorial; C8 on C7 equatorial; N13 on C12 equatorial; O14 on C12 axial,0.00
2,C1-C2-C5-C6 -57°; C6-C7-C8-N9 4°; C8-N9-O10-H30 179°; C11-C12-N13-H33 -45°; C11-C12-O14-H35 165°; C2 on C5 equatorial; C8 on C7 equatorial; N13 on C12 equatorial; O14 on C12 axial,0.04
3,C1-C2-C5-C6 62°; C6-C7-C8-N9 -120°; C8-N9-O10-H30 180°; C11-C12-N13-H33 74°; C11-C12-O14-H35 163°; C2 on C5 equatorial; C8 on C7 equatorial; N13 on C12 equatorial; O14 on C12 axial,0.07
4,C1-C2-C5-C6 -61°; C6-C7-C8-N9 3°; C8-N9-O10-H30 180°; C11-C12-N13-H33 -66°; C11-C12-O14-H35 -175°; C2 on C5 equatorial; C8 on C7 equatorial; N13 on C12 equatorial; O14 on C12 axial,0.20
5,C1-C2-C5-C6 61°; C6-C7-C8-N9 -117°; C8-N9-O10-H30 179°; C11-C12-N13-H33 -61°; C11-C12-O14-H35 -62°; C2 on C5 equatorial; C8 on C7 equatorial; N13 on C12 equatorial; O14 on C12 axial,0.66

## OB(O)/C=C/OCS

conformer,shape,energy above the lowest (kcal/mol)
1,H9-O1-B2-O3 -179°; O1-B2-O3-H10 0°; O1-B2-C4-C5 -177°; C4-C5-O6-C7 2°; C5-O6-C7-S8 -76°,0.00
2,H9-O1-B2-O3 -180°; O1-B2-O3-H10 1°; O1-B2-C4-C5 -177°; C4-C5-O6-C7 -174°; C5-O6-C7-S8 72°,0.74
3,H9-O1-B2-O3 0°; O1-B2-O3-H10 0°; O1-B2-C4-C5 -180°; C4-C5-O6-C7 -3°; C5-O6-C7-S8 -81°,2.33
4,H9-O1-B2-O3 0°; O1-B2-O3-H10 0°; O1-B2-C4-C5 1°; C4-C5-O6-C7 174°; C5-O6-C7-S8 -78°,4.03

## OB(O)/C=C\OCS

conformer,shape,energy above the lowest (kcal/mol)
1,H9-O1-B2-O3 180°; O1-B2-O3-H10 0°; O1-B2-C4-C5 0°; C4-C5-O6-C7 -177°; C5-O6-C7-S8 69°,0.00
2,H9-O1-B2-O3 180°; O1-B2-O3-H10 0°; O1-B2-C4-C5 1°; C4-C5-O6-C7 -159°; C5-O6-C7-S8 79°,0.45
3,H9-O1-B2-O3 -180°; O1-B2-O3-H10 0°; O1-B2-C4-C5 -178°; C4-C5-O6-C7 172°; C5-O6-C7-S8 -78°,5.48
4,H9-O1-B2-O3 1°; O1-B2-O3-H10 0°; O1-B2-C4-C5 4°; C4-C5-O6-C7 171°; C5-O6-C7-S8 -77°,7.82

## C1CC1[C@H]1CC[C@H]([C@@H]2CO2)C1

conformer,shape,energy above the lowest (kcal/mol)
1,C2-C3-C4-C5 87°; C6-C7-C8-C9 25°,0.00
2,C2-C3-C4-C5 85°; C6-C7-C8-C9 -94°,0.27
3,C2-C3-C4-C5 85°; C6-C7-C8-C9 148°,0.47
4,C2-C3-C4-C5 89°; C6-C7-C8-C9 30°,0.57
5,C2-C3-C4-C5 85°; C6-C7-C8-C9 23°,0.69